## Tautomers, computed (gas phase, 298.15 K, ±0.6 kcal/mol)

tautomer A: tautomer B, ΔH (A to B) (kcal/mol), ΔG (A to B) (kcal/mol)
N=c1cccc(CN)[nH]1: NCc1cccc(N)n1, -12.6, -12.8
C=CC(O)NC(=C)O: C=CC(O)NC(C)=O, -26.3, -26.7
C=CC(O)N=C(C)O: C=CC(O)NC(C)=O, -12.9, -13.6
N=C(O)C=CCC1CC1: NC(=O)C=CCC1CC1, -10.8, -11.5
COC(=O)C1=C(SC)OC(=N)C1: COC(=O)c1cc(N)oc1SC, -0.9, -1.1
OC(CC(F)(F)F)=NCC(F)(F)F: O=C(CC(F)(F)F)NCC(F)(F)F, -13.4, -13.9
OC(=CC(F)(F)F)NCC(F)(F)F: O=C(CC(F)(F)F)NCC(F)(F)F, -21.3, -21.1
O=C(CC(O)=CF)c1ccc([N+](=O)[O-])cc1: O=C(C=C(O)c1ccc([N+](=O)[O-])cc1)CF, -14.1, -13.7
O=C(C=C(O)CF)c1ccc([N+](=O)[O-])cc1: O=C(C=C(O)c1ccc([N+](=O)[O-])cc1)CF, -0.4, -0.5
O=[N+]([O-])c1ccc(C(O)=CC(O)=CF)cc1: O=C(C=C(O)c1ccc([N+](=O)[O-])cc1)CF, -16.0, -15.8
O=C(CF)CC(=O)c1ccc([N+](=O)[O-])cc1: O=C(C=C(O)c1ccc([N+](=O)[O-])cc1)CF, -4.2, -3.6